Geometry (computed, isolated molecules, Å, at the energy minimum):

CC(C)(CC(N)=O)c1ncc(O)cc1[C@@H](O)c1nccnn1, C14H17N5O3:

39
C14H17N5O3
N -1.1263 -2.4296 -1.5852
N 0.5212 2.0257 1.3407
O -1.3547 4.3861 -0.6031
H 1.4156 -0.7261 3.7480
H -0.4261 -4.0085 -2.7069
C 2.1027 -0.3868 1.1621
O -3.1495 -0.1858 -0.8333
H -0.1572 0.0782 3.7291
N 0.1138 -0.7773 -3.4224
H 0.7424 -2.4848 -4.3573
C -1.5847 1.9868 -0.4099
H 2.6357 0.5258 1.4252
C 0.0291 -1.6936 1.7006
H 2.0504 0.5064 -2.0480
H 0.6425 -2.3748 2.2912
H -3.7267 -0.0764 -0.0741
H -0.9632 -1.6833 2.1527
H -2.4006 1.9515 -1.1192
H 0.5958 4.0696 1.0715
H 1.3057 1.0059 3.3787
C 0.0863 3.1532 0.8009
C -0.9800 3.1836 -0.0898
C -1.1375 0.7903 0.1554
C 0.6753 -0.3110 1.7645
C -0.4606 -2.9319 -2.6068
N -0.5450 -0.2613 -2.3840
H -2.0570 4.2480 -1.2429
C -1.8387 -0.4652 -0.3460
H -0.0224 -2.1080 0.6983
O 1.8888 -1.6635 -0.8603
C -1.1091 -1.0907 -1.5154
C -0.0594 0.8429 1.0573
H -1.9017 -1.2214 0.4262
H 2.6195 -1.2404 1.5999
H 2.2051 1.4436 -0.6155
C 0.8225 0.0421 3.2502
N 2.2868 0.5516 -1.0702
C 0.1767 -2.0954 -3.5237
C 2.0844 -0.5754 -0.3385

Rotational constants (GHz): 0.391, 0.285, 0.231

CCCC(=O)C(=O)C[S@@](C)=O, C7H12O3S:

23
C7H12O3S
C -1.1984 -0.3354 -0.5790
H -3.2557 -0.2590 -3.3653
H 3.7305 -0.4928 2.3882
C 0.2204 0.0757 1.5331
H -1.6458 -1.1920 -0.0673
C -0.7323 0.6270 0.4685
C 3.3071 -0.5959 1.3906
O 2.0230 0.7637 -0.4628
C -2.1483 0.2880 -1.5845
H -1.6584 1.1439 -2.0494
H -0.2971 -0.7194 -1.0662
C -2.5770 -0.7138 -2.6460
H 2.5220 -1.3490 1.3726
O -1.0719 1.7857 0.5552
H 1.6056 0.7678 3.0390
H -3.0868 -1.5669 -2.1974
H 0.8699 2.0614 2.0223
H 4.0885 -0.8394 0.6751
C 1.2521 1.0442 2.0489
O 0.1412 -1.0710 1.9118
H -3.0198 0.6831 -1.0618
S 2.6450 0.9870 0.8681
H -1.7140 -1.0928 -3.1937

Rotational constants (GHz): 1.684, 0.519, 0.499

C#C[C@@](C)(O[C@@]1(SC)c2sncc2SC[C@@H]1C#N)[C@H](O)N(C)CN, C15H20N4O2S3:

44
C15H20N4O2S3
H 0.1177 2.6190 -1.1806
H 0.9408 -1.2973 3.7186
C 0.1288 -1.9804 1.8354
C 3.9473 -2.4817 -0.0120
N 0.2582 -4.5198 2.4640
H -2.0747 4.3105 -2.4933
C -2.4142 -1.9684 -0.2410
H -1.9840 2.4352 1.7508
C 3.0586 0.9977 -0.8096
C -0.1606 1.9475 -0.3659
S -0.8398 -2.7258 -0.6802
H -2.4820 2.7426 -2.7200
C -2.1518 1.6378 1.0208
C 2.7970 -2.0868 0.7227
H 1.3410 2.4283 0.7599
N 3.7561 -2.7642 -1.2833
H -3.1531 -2.4338 -0.8894
C 0.3016 -1.7065 0.3185
S 2.8505 -1.7005 2.4198
C 0.1982 -3.4070 2.1566
C 1.1372 -1.1706 2.6558
N -1.5996 1.9557 -0.2945
H -2.3915 -0.8965 -0.4211
C -2.1452 3.2222 -0.7701
O 0.3848 2.3973 0.8625
H -1.6985 0.7293 1.3984
H 4.9420 -2.5662 0.4031
N -1.8871 3.3654 -2.1901
H -1.1803 0.0692 -2.1193
C 1.6910 -2.0802 -0.0928
H -1.6873 4.0777 -0.2561
H 1.0314 -0.1217 2.3901
H -3.2245 1.4803 0.9126
H -0.8684 -1.6235 2.1009
H 4.1063 1.1745 -0.8370
H -2.6824 -2.1760 0.7928
H 0.3631 -0.7029 -2.5414
H 0.1219 1.0222 -2.8407
C -0.1029 0.2003 -2.1619
S 2.1718 -2.5811 -1.6595
C 0.4161 0.5629 -0.7765
O -0.0083 -0.3247 0.2605
C 1.8828 0.7270 -0.7949
H -3.2079 3.2132 -0.5122

Rotational constants (GHz): 0.313, 0.164, 0.153

C#C[C@@](C)(O[C@]1(SC)c2sncc2SC[C@@H]1C#N)[C@@H](O)N(C)CN, C15H20N4O2S3:

44
C15H20N4O2S3
H 3.3655 0.1471 -0.6169
H 1.3221 3.0390 -1.9408
H -0.7921 -5.2964 0.8669
H -1.7342 -1.7066 -2.9960
H 1.2308 1.6772 -3.0591
H 3.0654 0.3803 -2.3390
O -0.6789 0.1046 0.1020
H -0.4200 -1.1473 -1.9443
N -2.9512 1.3223 -2.2824
C 0.4980 0.1550 0.9167
H 4.6737 1.9085 -1.8912
C -1.8060 -0.7077 0.3397
H 1.4425 -1.4093 -0.2023
C -2.3807 -0.9355 -1.0813
C 0.2048 0.5072 2.3140
N 1.5975 1.0976 -1.0963
C 1.2350 1.3731 0.2678
C 0.0728 0.8648 3.4589
C -1.0390 -4.2848 1.1581
H -3.3004 -1.5137 -0.9823
C -1.5407 -2.0562 0.9379
S -3.0455 0.0849 1.4445
C 1.3581 -1.1004 0.8376
H 2.0965 1.8207 1.9428
C -1.3731 -1.6735 -1.9702
H -1.7628 2.1185 1.4111
S -1.1607 -3.3989 -1.4795
H -3.0190 2.1334 0.1376
H 0.9545 -1.9122 1.4339
H -3.4662 2.3370 1.8429
C -2.7815 1.8439 1.1552
H 3.9961 2.4049 -0.4852
C -1.2466 -3.2101 0.2511
H 0.5097 2.1926 0.2780
N 3.7959 2.0814 -1.4214
H -0.1033 1.9655 -1.9434
C 0.9784 2.0075 -2.0524
O 2.3772 1.7137 1.0283
C -2.7112 0.3381 -1.7249
H -0.0895 1.1384 4.4728
C 3.0025 0.8572 -1.3600
N -1.1666 -3.9942 2.4354
S -1.5557 -2.4107 2.6154
H 2.3482 -0.8569 1.2204

Rotational constants (GHz): 0.268, 0.169, 0.165

C#C[C@@](C)(O[C@]1(SC)c2sncc2SC[C@@H]1C#N)[C@H](O)N(C)CN, C15H20N4O2S3:

44
C15H20N4O2S3
N -0.1605 3.6112 -1.7682
S 0.8770 1.0278 2.3255
C 0.2884 -0.5718 1.6380
H -0.8628 2.5748 -3.4111
H 1.6918 -2.2455 -0.5755
H -2.8297 1.0590 -0.7556
N -0.9738 1.3914 -1.6643
H -1.4505 -2.5472 0.9371
C 2.5871 1.1930 -0.9348
C -0.2871 2.3593 -2.5001
H -2.9394 1.4149 -2.5002
H 0.0954 -2.5381 -1.2928
H -0.9359 -0.1228 -3.7766
H -2.5458 2.6976 -1.3410
H 0.2744 3.1725 1.6119
N 3.6682 -2.5925 2.0400
S -0.0819 -3.7629 2.5043
H 1.3964 -1.8433 -2.2719
C 1.3651 -2.8491 2.1716
H 3.4394 1.8273 -0.9476
S 3.0984 -1.0969 1.6840
N -3.0477 0.3716 2.1615
C -2.4023 1.6439 -1.5678
C -0.6223 0.0127 -1.8673
C 1.6269 0.4665 -0.8850
C -1.3042 -2.5319 2.0149
C 0.4957 -0.4662 -0.8980
O -0.2047 -0.3091 -3.1831
C 2.6661 -3.4116 2.2754
H -0.5148 1.9492 0.5972
O -0.2493 -0.4819 0.3354
H 0.1559 4.3451 -2.3884
C 1.4409 -1.5191 1.8255
C -2.0833 -0.2528 2.2926
H -2.2309 -2.8302 2.5006
C 0.9563 -1.8694 -1.2795
H 0.5390 3.5009 -1.0446
H -1.4921 -0.5890 -1.5901
H 0.6639 1.9270 -2.8037
H 2.8709 -4.4421 2.5308
C -0.9109 -1.1171 2.4557
C -0.2700 2.2299 1.6198
H -0.6272 -1.1161 3.5087
H -1.1701 2.3313 2.2166

Rotational constants (GHz): 0.310, 0.170, 0.153

NC[C@@H](CC=O)CCF, C6H12FNO:

21
C6H12FNO
H 1.8533 1.6017 -0.4938
F 1.4879 0.5899 -2.1905
H 0.5350 0.1420 1.1633
H 0.9291 2.4622 -1.7510
H -0.6672 1.8969 -0.0622
H -2.9795 0.4975 1.9784
C 0.4539 -1.3710 -0.3294
H -1.4884 0.8062 2.5362
H -2.2008 -0.6774 0.1249
C -0.1334 -0.1329 0.3410
H -1.4102 -1.3722 1.5354
C 1.0567 1.5144 -1.2311
C -0.2396 1.0570 -0.6111
O 2.6726 -0.7429 0.3506
H 0.0837 -1.4932 -1.3490
C 1.9597 -1.4071 -0.3623
H 2.4000 -2.1292 -1.0708
H -0.9415 0.8195 -1.4164
H 0.1568 -2.2774 0.2128
C -1.5007 -0.4590 0.9351
N -2.0275 0.6749 1.6899

Rotational constants (GHz): 2.164, 1.109, 0.866